Computed bond dissociation enthalpy by substituent (gas phase, 298.15 K, from a machine-learned potential, ±2 kJ/mol):

| substituent | molecule | product | bond dissociation enthalpy (kJ/mol) |
| --- | --- | --- | --- |
| acetamido | COC(=O)c1cncc(NC(C)=O)c1 | COC(=O)c1[c]ncc(NC(C)=O)c1 + [H] | 455.8 |
| carbamoyl | COC(=O)c1cncc(C(N)=O)c1 | COC(=O)c1[c]ncc(C(N)=O)c1 + [H] | 453.8 |
| benzyl | COC(=O)c1cncc(Cc2ccccc2)c1 | COC(=O)c1[c]ncc(Cc2ccccc2)c1 + [H] | 453.0 |
| formyl | COC(=O)c1cncc(C=O)c1 | COC(=O)c1[c]ncc(C=O)c1 + [H] | 455.0 |
| carboxy | COC(=O)c1cncc(C(=O)O)c1 | COC(=O)c1[c]ncc(C(=O)O)c1 + [H] | 454.3 |
| amino | COC(=O)c1cncc(N)c1 | COC(=O)c1[c]ncc(N)c1 + [H] | 456.8 |
| isopropyl | COC(=O)c1cncc(C(C)C)c1 | COC(=O)c1[c]ncc(C(C)C)c1 + [H] | 452.8 |
| methylthio | COC(=O)c1cncc(SC)c1 | COC(=O)c1[c]ncc(SC)c1 + [H] | 456.5 |
| nitro | COC(=O)c1cncc([N+](=O)[O-])c1 | COC(=O)c1[c]ncc([N+](=O)[O-])c1 + [H] | 457.3 |
| fluoro | COC(=O)c1cncc(F)c1 | COC(=O)c1[c]ncc(F)c1 + [H] | 457.6 |
| methyl | COC(=O)c1cncc(C)c1 | COC(=O)c1[c]ncc(C)c1 + [H] | 453.0 |
| ethynyl | C#Cc1cncc(C(=O)OC)c1 | C#Cc1cn[c]c(C(=O)OC)c1 + [H] | 454.5 |

| substituent | molecule | product | bond dissociation enthalpy (kJ/mol) |
| --- | --- | --- | --- |
| methoxycarbonyl | COC(=O)C(C)CCC=O | COC(=O)C(C)[CH]CC=O + [H] | 416.1 |
| aminomethyl | CC(CN)CCC=O | CC([CH]CC=O)CN + [H] | 413.4 |
| hydroxymethyl | CC(CO)CCC=O | CC([CH]CC=O)CO + [H] | 409.9 |
| ethynyl | C#CC(C)CCC=O | C#CC(C)[CH]CC=O + [H] | 421.8 |
| isopropyl | CC(C)C(C)CCC=O | CC(C)C(C)[CH]CC=O + [H] | 411.2 |
| H | CCCCC=O | CC[CH]CC=O + [H] | 414.4 |
| methylthio | CSC(C)CCC=O | CSC(C)[CH]CC=O + [H] | 411.4 |
| carboxy | CC(CCC=O)C(=O)O | CC([CH]CC=O)C(=O)O + [H] | 416.1 |
| dimethylphosphoryl | CC(CCC=O)P(C)(C)=O | CC([CH]CC=O)P(C)(C)=O + [H] | 407.8 |
| methylsulfonyl | CC(CCC=O)S(C)(=O)=O | CC([CH]CC=O)S(C)(=O)=O + [H] | 407.0 |
| phenyl | CC(CCC=O)c1ccccc1 | CC([CH]CC=O)c1ccccc1 + [H] | 416.3 |
| chloro | CC(Cl)CCC=O | CC(Cl)[CH]CC=O + [H] | 415.7 |

| substituent | molecule | product | bond dissociation enthalpy (kJ/mol) |
| --- | --- | --- | --- |
| acetoxy | CC(=O)ON1CCOC(C)C1 | CC(=O)ON1[CH]COC(C)C1 + [H] | 403.3 |
| dimethylamino | CC1CN(N(C)C)CCO1 | CC1CN(N(C)C)[CH]CO1 + [H] | 389.6 |
| ethyl | CCN1CCOC(C)C1 | CCN1[CH]COC(C)C1 + [H] | 389.4 |
| isopropyl | CC1CN(C(C)C)CCO1 | CC1CN(C(C)C)[CH]CO1 + [H] | 384.6 |
| carboxy | CC1CN(C(=O)O)CCO1 | CC1CN(C(=O)O)[CH]CO1 + [H] | 395.6 |
| methylthio | CSN1CCOC(C)C1 | CSN1[CH]COC(C)C1 + [H] | 392.5 |
| hydroxymethyl | CC1CN(CO)CCO1 | CC1CN(CO)[CH]CO1 + [H] | 387.8 |
| methoxy | CON1CCOC(C)C1 | CON1[CH]COC(C)C1 + [H] | 402.6 |
| benzyl | CC1CN(Cc2ccccc2)CCO1 | CC1CN(Cc2ccccc2)[CH]CO1 + [H] | 394.0 |
| ethynyl | C#CN1CCOC(C)C1 | C#CN1[CH]COC(C)C1 + [H] | 395.3 |
| aminomethyl | CC1CN(CN)CCO1 | CC1CN(CN)[CH]CO1 + [H] | 387.3 |
| carbamoyl | CC1CN(C(N)=O)CCO1 | CC1CN(C(N)=O)[CH]CO1 + [H] | 387.1 |